Distorted molecules: computed positions (Å), displacements from the relaxed shape (Å), forces (kcal/mol/Å, ±0.2) and work on the way back, half of force times distance (kcal/mol); atoms in the order of the SMILES, hydrogens last

O=c1ccoc(C(F)(F)F)c1

14
positions, displacements, forces, work
O 3.000 0.124 -0.015 0.000 0.000 0.000 -5.1 0.6 -14.0 0.0
C 1.810 0.053 0.240 0.000 0.000 0.000 26.2 -5.0 86.1 0.0
C 1.273 -0.071 1.594 0.000 0.000 0.000 15.7 -0.4 16.2 0.0
C -0.048 -0.135 1.807 0.000 0.000 0.000 -7.1 0.0 -3.0 0.0
O -0.976 -0.094 0.818 0.000 0.000 0.000 -27.3 -2.7 21.6 0.0
C -0.522 0.012 -0.447 0.000 0.000 0.000 -123.4 -8.9 65.1 0.0
C -1.674 0.042 -1.416 0.000 0.000 0.000 2.9 0.0 -9.8 0.0
F -1.236 0.142 -2.666 0.000 0.000 0.000 -0.4 0.1 1.3 0.0
F -2.477 1.077 -1.172 0.000 0.000 0.000 2.6 -1.2 1.5 0.0
F -2.406 -1.067 -1.320 0.000 0.000 0.000 2.5 1.5 1.7 0.0
C 0.712 0.067 -0.586 -0.057 -0.017 0.207 136.7 22.8 -251.9 30.2
H 1.954 -0.107 2.429 0.000 0.000 0.000 -1.5 -0.3 2.7 0.0
H -0.518 -0.225 2.773 0.000 0.000 0.000 0.2 0.1 -0.4 0.0
H 1.052 0.167 -1.830 0.000 0.000 0.000 -21.9 -6.5 82.7 0.0

Sum of the work: 30.2 kcal/mol. Energy above the relaxed shape: 33.0 kcal/mol

COc1ccc(-c2cccc(CO)c2)cc1

30
positions, displacements, forces, work
C 2.131 4.341 2.481 0.016 0.018 -0.042 14.8 -11.3 50.9 1.1
O 2.471 3.780 1.268 -0.004 0.008 -0.003 7.2 -8.6 -29.1 0.0
C 1.729 2.733 0.786 0.001 0.003 -0.034 -23.9 11.0 52.5 0.9
C 0.628 2.162 1.488 -0.024 -0.015 -0.018 50.1 68.1 35.4 1.4
C -0.011 1.131 0.977 0.030 0.026 0.031 -58.7 -90.0 -56.8 2.9
C 0.337 0.547 -0.312 0.022 -0.023 -0.023 8.2 32.0 32.9 0.7
C -0.396 -0.585 -0.884 0.030 -0.017 -0.013 5.0 21.5 20.0 0.2
C -0.634 -0.616 -2.223 0.028 0.029 0.021 -27.6 -41.7 -56.2 1.6
C -1.337 -1.745 -2.794 0.012 -0.017 -0.009 16.3 37.8 15.6 0.3
C -1.827 -2.739 -1.981 -0.011 0.006 -0.016 12.4 4.4 2.7 0.1
C -1.584 -2.683 -0.620 0.011 0.001 -0.032 5.4 4.9 36.1 0.5
C -2.073 -3.805 0.288 0.008 -0.010 -0.016 -1.0 20.4 12.2 0.2
O -1.631 -5.081 -0.111 -0.013 -0.008 -0.003 22.8 -1.7 -2.7 0.1
C -0.891 -1.592 -0.072 0.009 0.012 -0.014 -6.6 -28.4 15.8 0.3
C 1.414 1.148 -0.974 0.013 0.003 -0.012 -30.4 -21.4 16.7 0.3
C 2.077 2.200 -0.398 -0.022 -0.008 0.022 40.5 12.8 -36.9 0.9
H 2.166 3.569 3.306 -0.025 -0.010 -0.012 5.0 16.8 -15.1 0.1
H 2.837 5.165 2.734 0.018 0.039 0.023 -9.8 -17.8 -10.4 0.6
H 1.137 4.724 2.510 0.037 0.000 0.010 -20.5 11.0 -6.0 0.4
H 0.365 2.552 2.474 0.028 -0.015 0.012 -1.4 -2.2 -10.0 0.1
H -0.914 0.699 1.477 -0.024 0.001 -0.001 23.2 10.6 -7.1 0.3
H -0.330 0.183 -2.896 -0.007 0.030 -0.006 1.3 -3.0 6.4 0.1
H -1.524 -1.791 -3.847 0.004 -0.022 0.004 0.3 2.9 -9.3 0.0
H -2.333 -3.590 -2.364 0.012 0.000 0.018 -9.0 -11.3 -9.8 0.1
H -1.831 -3.566 1.358 -0.039 0.022 0.020 1.9 -5.9 -19.2 0.3
H -3.153 -3.847 0.240 0.014 0.015 -0.030 -6.3 -1.8 -1.2 0.0
H -0.664 -5.029 -0.234 -0.001 -0.005 -0.042 -17.7 -2.1 2.7 0.0
H -0.688 -1.563 1.015 0.010 0.014 0.009 -3.5 -1.7 -17.5 0.1
H 1.745 0.762 -1.905 0.030 0.026 0.007 5.6 -6.1 -14.8 0.0
H 2.945 2.611 -0.910 0.001 -0.031 0.023 -3.9 0.8 2.2 0.0

Sum of the work: 13.7 kcal/mol. Energy above the relaxed shape: 13.6 kcal/mol

COCC[C@@H](Cl)B(O)O

19
positions, displacements, forces, work
C -2.364 0.245 0.007 0.005 0.009 0.002 22.2 20.6 -5.6 -0.1
O -1.034 -0.094 0.388 0.024 0.026 0.010 -22.3 -4.2 -15.0 0.4
C -0.615 -1.241 -0.318 -0.019 0.026 -0.016 20.4 -19.4 22.6 0.6
C 0.884 -1.362 -0.032 -0.007 0.012 0.011 1.8 -13.5 -6.2 0.1
C 1.647 -0.100 -0.367 0.022 -0.021 0.000 -10.3 18.8 4.6 0.3
Cl 1.419 0.298 -2.140 -0.023 -0.020 -0.016 5.1 -2.3 7.2 0.1
B 1.165 1.173 0.516 -0.001 0.020 -0.015 26.0 -66.8 16.9 0.8
O 1.347 1.022 1.853 -0.016 0.017 -0.017 1.7 4.1 15.5 0.1
O 0.779 2.312 0.043 0.030 -0.035 0.007 -26.3 65.0 -58.6 1.7
H -3.052 -0.526 0.225 0.027 0.031 -0.032 -16.4 -21.5 11.6 0.7
H -2.616 1.151 0.524 0.013 0.014 -0.027 -4.3 6.4 9.1 0.1
H -2.452 0.458 -1.057 -0.023 0.025 0.012 6.7 -0.9 -6.3 0.1
H -1.097 -2.170 0.066 0.022 -0.009 0.012 -0.8 14.0 -4.3 0.1
H -0.823 -1.168 -1.387 -0.035 -0.005 -0.011 1.1 4.1 0.0 0.0
H 1.298 -2.191 -0.612 -0.002 0.014 0.007 -3.0 -0.5 -0.1 0.0
H 1.078 -1.604 1.028 0.018 -0.028 0.012 -6.8 5.9 -8.1 0.2
H 2.714 -0.262 -0.210 0.020 -0.026 0.024 -0.7 0.8 -4.9 0.1
H 1.116 1.814 2.357 0.023 0.028 0.000 1.3 -8.6 -7.1 0.1
H 0.680 2.323 -0.940 -0.005 0.000 -0.018 4.5 -2.0 28.8 0.3

Sum of the work: 5.8 kcal/mol. Energy above the relaxed shape: 5.6 kcal/mol

NC/C=C/C(=O)OCCC(=O)O

23
positions, displacements, forces, work
N 3.788 0.821 -0.675 -0.013 -0.313 -0.051 30.5 301.1 232.5 53.2
C 3.654 0.716 0.825 0.060 -0.045 0.058 -86.8 -26.1 -51.6 3.5
C 2.152 0.006 1.021 -0.120 -0.098 0.029 64.1 28.3 -17.5 5.5
C 1.233 -0.131 0.010 -0.107 -0.052 -0.047 85.8 32.2 37.6 6.3
C 0.021 -0.823 0.291 -0.058 -0.059 -0.111 35.1 18.3 201.1 12.7
O -0.323 -1.075 1.508 -0.099 0.115 0.017 16.5 -0.5 -73.1 1.5
O -0.675 -0.959 -0.683 0.041 -0.095 -0.001 -120.8 -49.5 -117.2 0.1
C -2.098 -1.621 -0.379 -0.127 -0.096 0.087 74.7 8.5 -79.3 8.6
C -2.868 -0.483 0.099 0.112 0.092 -0.039 -110.9 -93.4 -5.3 10.4
C -3.277 0.609 -0.880 0.107 0.104 -0.051 108.3 -269.9 -197.9 3.2
O -3.180 0.397 -2.141 0.168 -0.022 -0.113 -11.9 39.8 87.5 6.4
O -3.705 1.476 -0.240 0.136 -0.124 -0.050 -129.2 315.2 51.2 29.6
H 4.621 1.539 -0.706 -0.040 -0.117 0.015 -50.2 -39.9 -17.5 -3.2
H 3.923 0.271 -1.310 0.029 -0.035 -0.112 38.9 -209.1 -177.2 -14.1
H 4.429 0.084 1.205 0.061 -0.011 0.035 3.9 -10.8 17.8 -0.5
H 3.676 1.742 1.350 0.045 0.074 -0.025 -1.0 -35.3 -28.5 1.0
H 2.147 -0.354 2.042 0.075 -0.094 0.049 -25.5 -9.5 -5.0 0.6
H 1.435 0.380 -0.943 -0.026 0.110 0.014 -4.7 -14.0 9.9 0.6
H -2.310 -1.815 -1.488 -0.021 0.033 -0.036 -5.1 -6.8 43.4 0.8
H -1.787 -2.487 0.244 0.031 -0.108 0.056 -23.9 19.2 -5.4 1.6
H -4.045 -1.262 0.497 -0.157 -0.137 0.102 66.1 60.1 -27.1 10.7
H -2.554 -0.133 0.999 0.049 0.001 -0.058 21.5 25.0 57.2 1.1
H -3.996 2.358 -0.956 0.116 0.136 -0.079 24.6 -83.1 64.7 6.8

Sum of the work: 146.4 kcal/mol. Energy above the relaxed shape: 154.6 kcal/mol

Cc1ccc(CC(=O)OC(=O)CO)cc1

27
positions, displacements, forces, work
C -1.177 -1.659 -3.136 0.030 -0.100 0.077 60.7 240.1 -54.7 13.2
C -1.144 -0.806 -1.856 0.023 0.034 0.039 5.0 -82.1 -6.8 1.5
C -1.020 -1.525 -0.707 -0.024 0.014 -0.005 21.8 -35.3 90.9 0.7
C -0.946 -0.904 0.690 -0.011 -0.033 0.173 -30.0 120.1 -177.0 17.1
C -1.073 0.617 0.709 -0.022 0.102 0.136 2.7 -242.8 -341.1 35.6
C -1.060 1.246 1.788 -0.088 -0.006 -0.098 72.9 118.8 333.4 19.9
C 0.142 2.214 2.035 -0.078 0.037 0.066 65.7 101.5 -15.2 1.2
O 0.264 3.427 2.365 0.056 0.126 0.015 -30.3 -137.9 -24.8 9.7
O 1.424 1.702 1.374 0.007 0.023 -0.053 -13.4 -0.9 1.0 0.1
C 1.845 0.454 1.537 0.046 0.045 -0.151 -102.4 -50.7 177.9 16.9
O 1.430 -0.271 2.577 0.010 -0.035 -0.052 32.1 72.5 -98.5 -1.5
C 2.799 -0.167 0.695 0.023 -0.069 0.029 -117.5 24.5 -88.5 3.5
O 3.284 -1.261 1.144 0.035 0.107 0.133 75.7 -90.7 -1.4 3.6
C -1.172 1.278 -0.711 0.055 0.059 -0.093 -2.4 11.1 162.2 7.3
C -1.223 0.553 -1.814 0.063 0.004 0.019 -7.3 17.5 -48.1 0.7
H -0.187 -1.851 -3.569 0.015 -0.170 0.051 7.7 17.6 5.7 1.3
H -1.479 -2.540 -3.099 0.161 0.012 0.005 -89.9 -170.2 21.2 8.2
H -1.700 -0.946 -3.933 0.096 0.061 0.011 17.3 -47.6 30.2 0.5
H -0.866 -2.686 -0.832 0.045 -0.069 -0.109 -10.2 55.3 14.4 2.9
H -0.724 -1.473 1.473 0.072 -0.040 0.041 13.9 -46.0 77.8 -3.0
H -1.792 1.925 2.045 0.051 0.041 0.001 -53.8 27.2 6.7 0.8
H -0.919 0.526 2.776 -0.013 -0.023 0.063 -12.0 37.2 -53.1 2.0
H 2.217 -0.143 -0.341 -0.033 -0.027 -0.047 18.1 -18.2 30.5 0.8
H 3.462 0.518 0.514 -0.136 -0.096 -0.070 102.2 85.9 -25.4 10.2
H 2.759 -1.684 1.788 -0.001 -0.043 -0.008 -29.5 -6.2 25.4 0.0
H -1.284 2.369 -0.546 0.041 0.072 0.049 2.6 -16.3 -24.8 1.1
H -1.376 1.030 -2.748 0.055 -0.083 -0.003 0.0 15.6 -18.0 0.6

Sum of the work: 154.9 kcal/mol. Energy above the relaxed shape: 151.5 kcal/mol